Acidities of OC1CCCCCC1, calculated (gas phase, 298.15 K, from a machine-learned potential, ±0.02 eV)

ion formed: atom; deprotonation enthalpy (eV)
[O-]C1CCCCCC1: O; 16.214